## Bond strengths (computed, gas phase, 298.15 K, ±0.5 kcal/mol)

### CC(C)PCOC(F)(F)F

bond: radicals formed | bond dissociation enthalpy (kcal/mol)
C-C: [CH3] + C[CH]PCOC(F)(F)F | 85.5
C-P: C[CH]C + FC(F)(F)OC[PH] | 71.5
C-P: CC(C)[PH] + [CH2]OC(F)(F)F | 71.6
C-O: [CH2]PC(C)C + [O]C(F)(F)F | 92.4
C-O: CC(C)PC[O] + F[C](F)F | 97.3
C-F: CC(C)PCO[C](F)F + [F] | 128.4
C-H: [CH2]C(C)PCOC(F)(F)F + [H] | 100.1
C-H: C[C](C)PCOC(F)(F)F + [H] | 94.5
P-H: CC(C)[P]COC(F)(F)F + [H] | 82.7
C-H: CC(C)P[CH]OC(F)(F)F + [H] | 95.8

### O=CCC(=O)c1ccnnc1

C-C: [CH]=O + [CH2]C(=O)c1ccnnc1 | 75.0
C-C: [CH2]C=O + O=[C]c1ccnnc1 | 76.4
C-C: O=[C]CC=O + [c]1ccnnc1 | 94.6
C-H: O=[C]CC(=O)c1ccnnc1 + [H] | 89.6
C-H: O=C[CH]C(=O)c1ccnnc1 + [H] | 89.9
C-H: O=CCC(=O)c1[c]cnnc1 + [H] | 111.1
C-H: O=CCC(=O)c1c[c]nnc1 + [H] | 109.2
C-H: O=CCC(=O)c1[c]nncc1 + [H] | 107.5